## Computed isomers of C8H8F3N3O4 (isolated molecules, 298.15 K, ±3 kJ/mol)

| isomer | enthalpy above the lowest of these (kJ/mol) |
| --- | --- |
| CO[C@H]1c2ncoc2N[C@]1(N)C(=O)OC(F)(F)F | 0.0 |
| COC(=O)c1nnoc1[C@H](N)/C=C\OC(F)(F)F | 98.8 |